Acidities, computed (isolated molecules, 298.15 K, ±1.8 kJ/mol)

**CC(=O)C=CC(N)=O**

| ion formed | atom | deprotonation enthalpy (kJ/mol) |
| --- | --- | --- |
| [CH2-]C(=O)C=CC(N)=O | C | 1447.0 |
| CC(=O)C=CC([NH-])=O | N | 1458.6 |

**CC#CCS**

| ion formed | atom | deprotonation enthalpy (kJ/mol) |
| --- | --- | --- |
| CC#CC[S-] | S | 1471.7 |

**N#CCC1CCN1**

| ion formed | atom | deprotonation enthalpy (kJ/mol) |
| --- | --- | --- |
| N#C[CH-]C1CCN1 | C | 1535.1 |
| N#CCC1CC[N-]1 | N | 1591.5 |

**OCCC1CCO1**

| ion formed | atom | deprotonation enthalpy (kJ/mol) |
| --- | --- | --- |
| [O-]CCC1CCO1 | O | 1563.9 |

**CNC(=O)NCCl**

| ion formed | atom | deprotonation enthalpy (kJ/mol) |
| --- | --- | --- |
| C[N-]C(=O)NCCl | N | 1466.9 |